**Bond strengths, calculated (isolated molecules, 298.15 K)**

**CPF (±0.016 eV)**

bond,radicals formed,bond dissociation enthalpy (eV)
C-P,[CH3] + F[PH],3.216
P-H,C[P]F + [H],3.366
C-H,[CH2]PF + [H],4.293
F-P,C[PH] + [F],5.059

**O=P(O)(O)OCCl (±0.019 eV)**

bond,radicals formed,bond dissociation enthalpy (eV)
C-Cl,[CH2]OP(=O)(O)O + [Cl],3.638
C-O,[O]P(=O)(O)O + [CH2]Cl,3.923
C-H,O=P(O)(O)O[CH]Cl + [H],4.331
O-P,O=[P](O)O + [O]CCl,4.758
O-H,[O]P(=O)(O)OCCl + [H],5.066
O-P,O=[P](O)OCCl + [OH],5.414

**CC(C)(C)c1cc(NS(=O)(=O)C23CCCC2NNC3)n[nH]1 (±0.03 eV)**

bond,radicals formed,bond dissociation enthalpy (eV)
N-S,CC(C)(C)c1cc([NH])n[nH]1 + O=[S](=O)C12CCCC1NNC2,2.691
C-C,[CH3] + C[C](C)c1cc(NS(=O)(=O)C23CCCC2NNC3)n[nH]1,3.301
C-S,CC(C)(C)c1cc(N[S](=O)=O)n[nH]1 + C1C[C]2CNNC2C1,3.388
N-H,CC(C)(C)c1cc(NS(=O)(=O)C23CCCC2N[N]C3)n[nH]1 + [H],3.429
N-H,CC(C)(C)c1cc(NS(=O)(=O)C23CCCC2[N]NC3)n[nH]1 + [H],3.508
N-H,CC(C)(C)c1cc([N]S(=O)(=O)C23CCCC2NNC3)n[nH]1 + [H],3.892
C-H,CC(C)(C)c1cc(NS(=O)(=O)C23CCC[C]2NNC3)n[nH]1 + [H],4.045
C-H,CC(C)(C)c1cc(NS(=O)(=O)C23[CH]NNC2CCC3)n[nH]1 + [H],4.104
C-H,CC(C)(C)c1cc(NS(=O)(=O)C23[CH]CCC2NNC3)n[nH]1 + [H],4.223
C-H,CC(C)(C)c1cc(NS(=O)(=O)C23C[CH]CC2NNC3)n[nH]1 + [H],4.298
C-H,CC(C)(C)c1cc(NS(=O)(=O)C23CC[CH]C2NNC3)n[nH]1 + [H],4.306
N-H,CC(C)(C)C1=CC(NS(=O)(=O)C23CCCC2NNC3)=N[N]1 + [H],4.311
C-H,[CH2]C(C)(C)c1cc(NS(=O)(=O)C23CCCC2NNC3)n[nH]1 + [H],4.467
C-C,C[C](C)C + O=S(=O)(Nc1c[c][nH]n1)C12CCCC1NNC2,4.713
C-N,CC(C)(C)c1c[c]n[nH]1 + [NH]S(=O)(=O)C12CCCC1NNC2,4.796
C-H,CC(C)(C)c1[c]c(NS(=O)(=O)C23CCCC2NNC3)n[nH]1 + [H],5.300

**CS(=O)(=O)c1cccc(CCBr)c1 (±0.02 eV)**

bond,radicals formed,bond dissociation enthalpy (eV)
C-Br,[CH2]Cc1cccc(S(C)(=O)=O)c1 + [Br],3.104
C-S,[CH3] + O=[S](=O)c1cccc(CCBr)c1,3.124
C-C,[CH2]c1cccc(S(C)(=O)=O)c1 + [CH2]Br,3.391
C-S,C[S](=O)=O + BrCCc1c[c]ccc1,3.604
C-H,CS(=O)(=O)c1cccc([CH]CBr)c1 + [H],3.788
C-H,CS(=O)(=O)c1cccc(C[CH]Br)c1 + [H],4.307
C-C,CS(=O)(=O)c1c[c]ccc1 + [CH2]CBr,4.402
C-H,[CH2]S(=O)(=O)c1cccc(CCBr)c1 + [H],4.532
C-H,CS(=O)(=O)c1cc[c]c(CCBr)c1 + [H],4.888
C-H,CS(=O)(=O)c1c[c]cc(CCBr)c1 + [H],4.909
C-H,CS(=O)(=O)c1[c]c(CCBr)ccc1 + [H],4.957
C-H,CS(=O)(=O)c1[c]ccc(CCBr)c1 + [H],4.979

**COCNS(=O)(=O)c1cccc(C=O)c1 (±0.03 eV)**

bond,radicals formed,bond dissociation enthalpy (eV)
N-S,COC[NH] + O=Cc1cccc([S](=O)=O)c1,3.255
C-S,COCN[S](=O)=O + O=Cc1c[c]ccc1,3.659
C-O,C[O] + [CH2]NS(=O)(=O)c1cccc(C=O)c1,3.659
C-O,[CH3] + [O]CNS(=O)(=O)c1cccc(C=O)c1,3.663
C-H,COCNS(=O)(=O)c1cccc([C]=O)c1 + [H],3.935
C-N,[CH2]OC + [NH]S(=O)(=O)c1cccc(C=O)c1,4.014
C-H,CO[CH]NS(=O)(=O)c1cccc(C=O)c1 + [H],4.094
C-H,[CH2]OCNS(=O)(=O)c1cccc(C=O)c1 + [H],4.202
C-C,COCNS(=O)(=O)c1c[c]ccc1 + [CH]=O,4.287
N-H,COC[N]S(=O)(=O)c1cccc(C=O)c1 + [H],4.468
C-H,COCNS(=O)(=O)c1c[c]cc(C=O)c1 + [H],4.915
C-H,COCNS(=O)(=O)c1cc[c]c(C=O)c1 + [H],4.934
C-H,COCNS(=O)(=O)c1[c]ccc(C=O)c1 + [H],4.962
C-H,COCNS(=O)(=O)c1[c]c(C=O)ccc1 + [H],4.993

**CSc1cc(C(C)(C)C)n[nH]1 (±0.02 eV)**

bond,radicals formed,bond dissociation enthalpy (eV)
C-S,[CH3] + CC(C)(C)c1cc([S])[nH]n1,2.689
C-C,CSc1cc([C](C)C)n[nH]1 + [CH3],3.356
C-S,C[S] + CC(C)(C)c1c[c][nH]n1,4.020
C-H,[CH2]Sc1cc(C(C)(C)C)n[nH]1 + [H],4.138
N-H,CSC1=CC(C(C)(C)C)=N[N]1 + [H],4.153
C-H,[CH2]C(C)(C)c1cc(SC)[nH]n1 + [H],4.448
C-C,CSc1c[c]n[nH]1 + C[C](C)C,4.569
C-H,CSc1[c]c(C(C)(C)C)n[nH]1 + [H],5.212